Computed enthalpies of isomers (gas phase, 298.15 K)

**C4H7F3O4S (±0.5 kcal/mol)**

isomer	relative enthalpy (kcal/mol)
CS(=O)(=O)C[C@H](O)OC(F)(F)F	0.0
CS(=O)(=O)OCCOC(F)(F)F	5.2
C[S@](=O)C(O)(O)COC(F)(F)F	12.0

**C9H11NO2 (±0.5 kcal/mol)**

isomer	relative enthalpy (kcal/mol)
NCCOC(=O)c1ccccc1	12.0
CNC(=O)c1cccc(CO)c1	11.6
Cc1cccc(CC[N+](=O)[O-])c1	72.1
CCOC(=O)c1cccc(N)c1	4.5
CCCc1cccc(ON=O)c1	74.7
CCCc1cccc([N+](=O)[O-])c1	73.9
Cc1cccc(C(=O)NCO)c1	3.8
Cc1cccc(C(=O)OCN)c1	5.3
NC(=O)Cc1cccc(CO)c1	5.9
NC(=O)CCc1cccc(O)c1	0.0
CCNC(=O)c1cccc(O)c1	4.8
NCCc1cccc(C(=O)O)c1	1.5

**C12H18O2 (±0.6 kcal/mol)**

isomer	relative enthalpy (kcal/mol)
COc1cccc(OCC(C)(C)C)c1	0.0
C=C[C@H](CC(=O)O)C[C@H](C=C)C(=C)C	12.4
C=C/C=C(\CC(C)=O)C(=O)C(C)(C)C	8.8
C#C[C@H]1CC[C@@H](OC(C)=O)C[C@H]1CC	8.6
COCCCCc1ccc(OC)cc1	10.1

**C16H23N3 (±0.3 kcal/mol)**

isomer	relative enthalpy (kcal/mol)
C(=N\c1ccccn1)/[C@]12CCCCCC[C@@H]1NCC2	0.0
C(=N\c1ccccn1)/[C@]12CCCCCC[C@H]1NCC2	2.5
C(=N/c1ccccn1)/[C@]12CCCCCC[C@H]1NCC2	6.9
C(=N/c1ccccn1)/[C@]12CCCCCC[C@@H]1NCC2	5.5

**C8H13FO (±0.2 kcal/mol)**

isomer	relative enthalpy (kcal/mol)
C=C[C@H](CO)C[C@@H](F)C=C	0.0
C=C[C@H](CO)C[C@H](F)C=C	0.0

**C10H14BrClFN5O4S2 (±0.3 kcal/mol)**

isomer	relative enthalpy (kcal/mol)
NS(=O)(=O)[C@]1(Br)CC[C@H]2[C@@](Oc3nnsn3)(CNC1)OC[C@@]2(F)Cl	1.0
NS(=O)(=O)[C@]1(Br)CC[C@H]2[C@@](Oc3nnsn3)(CNC1)OC[C@]2(F)Cl	0.0
NS(=O)(=O)[C@]1(Br)CC[C@@H]2[C@](Oc3nnsn3)(CNC1)OC[C@]2(F)Cl	2.7
NS(=O)(=O)[C@]1(Br)CC[C@H]2[C@](Oc3nnsn3)(CNC1)OC[C@]2(F)Cl	0.0